Calculated conformers (isolated molecules, atoms numbered as in the SMILES, hydrogens last, ±0.1 kcal/mol)

**CCOc1nncc([C@H](C)Cc2ncsc2SCF)n1**

conformer,shape,ΔE (kcal/mol)
1,C1-C2-O3-C4 179°; C2-O3-C4-N5 0°; C7-C8-C9-C10 -132°; C8-C9-C11-C12 -56°; C9-C11-C12-N13 -59°,0.00
2,C1-C2-O3-C4 -79°; C2-O3-C4-N5 -5°; C7-C8-C9-C10 -135°; C8-C9-C11-C12 -56°; C9-C11-C12-N13 -66°,0.19
3,C1-C2-O3-C4 179°; C2-O3-C4-N5 -179°; C7-C8-C9-C10 -125°; C8-C9-C11-C12 -57°; C9-C11-C12-N13 -61°,0.49
4,C1-C2-O3-C4 -180°; C2-O3-C4-N5 0°; C7-C8-C9-C10 -113°; C8-C9-C11-C12 -175°; C9-C11-C12-N13 63°,1.32
5,C1-C2-O3-C4 81°; C2-O3-C4-N5 0°; C7-C8-C9-C10 -117°; C8-C9-C11-C12 -173°; C9-C11-C12-N13 -95°,2.42

**C/C=C/O[Si](C)(C)C**

conformer,shape,ΔE (kcal/mol)
1,C2-C3-O4-Si5 0°; C3-O4-Si5-C6 180°,0.00
2,C2-C3-O4-Si5 180°; C3-O4-Si5-C6 -60°,0.01
3,C2-C3-O4-Si5 -143°; C3-O4-Si5-C6 -169°,0.10

**C/C=C\O[Si](C)(C)C**

conformer,shape,ΔE (kcal/mol)
1,C2-C3-O4-Si5 -180°; C3-O4-Si5-C6 180°,0.00
2,C2-C3-O4-Si5 -142°; C3-O4-Si5-C6 -53°,0.13
3,C2-C3-O4-Si5 -122°; C3-O4-Si5-C6 67°,0.24

**COC(=O)CSCCO**

conformer,shape,ΔE (kcal/mol)
1,C1-O2-C3-O4 2°; O2-C3-C5-S6 95°; C3-C5-S6-C7 103°; C5-S6-C7-C8 -68°; S6-C7-C8-O9 77°; hydrogen bond O9-H···O4 1.84 Å,0.00
2,C1-O2-C3-O4 -2°; O2-C3-C5-S6 -97°; C3-C5-S6-C7 -56°; C5-S6-C7-C8 -65°; S6-C7-C8-O9 65°; hydrogen bond O9-H···O4 2.02 Å,0.16
3,C1-O2-C3-O4 0°; O2-C3-C5-S6 -170°; C3-C5-S6-C7 -89°; C5-S6-C7-C8 63°; S6-C7-C8-O9 57°; hydrogen bond O9-H···O4 2.05 Å,0.67
4,C1-O2-C3-O4 -2°; O2-C3-C5-S6 -44°; C3-C5-S6-C7 -68°; C5-S6-C7-C8 71°; S6-C7-C8-O9 53°,1.46
5,C1-O2-C3-O4 6°; O2-C3-C5-S6 85°; C3-C5-S6-C7 63°; C5-S6-C7-C8 -107°; S6-C7-C8-O9 63°; hydrogen bond O9-H···O4 2.06 Å,1.74

**FC(F)[C@]12SCC[C@H]1CCCC[C@H]2Sc1ncno1**

conformer,shape,ΔE (kcal/mol)
1,F1-C2-C4-S5 62°; C12-C13-S14-C15 -77°; C13-S14-C15-N16 179°,0.00
2,F1-C2-C4-S5 60°; C12-C13-S14-C15 -130°; C13-S14-C15-N16 -170°,1.19
3,F1-C2-C4-S5 69°; C12-C13-S14-C15 -79°; C13-S14-C15-N16 0°,1.72
4,F1-C2-C4-S5 63°; C12-C13-S14-C15 52°; C13-S14-C15-N16 -56°,2.66
5,F1-C2-C4-S5 -64°; C12-C13-S14-C15 -148°; C13-S14-C15-N16 -168°,3.11

**FC(F)[C@]12SCC[C@H]1CCCC[C@@H]2Sc1ncno1**

conformer,shape,ΔE (kcal/mol)
1,F1-C2-C4-S5 -177°; C12-C13-S14-C15 76°; C13-S14-C15-N16 1°,0.00
2,F1-C2-C4-S5 -177°; C12-C13-S14-C15 73°; C13-S14-C15-N16 -175°,1.28
3,F1-C2-C4-S5 67°; C12-C13-S14-C15 76°; C13-S14-C15-N16 1°,1.31
4,F1-C2-C4-S5 -170°; C12-C13-S14-C15 135°; C13-S14-C15-N16 153°,2.40